A distorted molecule: calculated positions (Å), displacements from the relaxed shape (Å), forces (eV/Å, ±0.009) and work on the way back, half of force times distance (eV); atoms in the order of the SMILES, hydrogens last

NC(=O)[C@@H]1C[C@H]1c1ccccc1

{"atoms": ["N", "C", "O", "C", "C", "C", "C", "C", "C", "C", "C", "C", "H", "H", "H", "H", "H", "H", "H", "H", "H", "H", "H"],
 "positions": [[-0.38, 3.11, -2.22], [-0.42, 1.76, -2.36], [-1.06, 1.22, -3.25], [0.34, 0.99, -1.34], [0.99, -0.3, -1.8], [0.05, -0.29, -0.78], [-0.15, -0.78, 0.49], [-1.08, -0.28, 1.4], [-1.05, -0.66, 2.74], [-0.07, -1.55, 3.18], [0.86, -2.05, 2.28], [0.82, -1.67, 0.95], [0.23, 3.54, -1.55], [-0.81, 3.67, -2.93], [0.85, 1.55, -0.56], [1.95, -0.53, -1.36], [0.86, -0.53, -2.85], [-1.14, -0.6, -1.46], [-1.84, 0.41, 1.05], [-1.78, -0.26, 3.43], [-0.04, -1.84, 4.22], [1.62, -2.74, 2.62], [1.54, -2.08, 0.25]],
 "displacements": [[0.0, 0.0, 0.0], [0.0, 0.0, 0.0], [0.0, 0.0, 0.0], [0.0, 0.0, 0.0], [0.0, 0.0, 0.0], [0.27, 0.07, 0.16], [0.0, 0.0, 0.0], [0.0, 0.0, 0.0], [0.0, 0.0, 0.0], [0.0, 0.0, 0.0], [0.0, 0.0, 0.0], [0.0, 0.0, 0.0], [0.0, 0.0, 0.0], [0.0, 0.0, 0.0], [0.0, 0.0, 0.0], [0.0, 0.0, 0.0], [0.0, 0.0, 0.0], [0.0, 0.0, 0.0], [0.0, 0.0, 0.0], [0.0, 0.0, 0.0], [0.0, 0.0, 0.0], [0.0, 0.0, 0.0], [0.0, 0.0, 0.0]],
 "forces": [[0.07, -0.1, 0.04], [-0.62, -0.21, 0.18], [0.1, -0.02, 0.03], [1.66, 2.46, 0.62], [3.84, -0.12, -0.74], [-10.27, -2.13, -5.05], [1.64, -0.76, 3.46], [-0.21, 0.17, -0.03], [-0.02, -0.1, -0.2], [0.05, -0.02, 0.05], [-0.05, -0.19, -0.06], [-0.03, -0.44, 0.72], [0.02, 0.0, 0.01], [0.01, -0.01, -0.02], [0.54, 0.62, -0.43], [0.81, 0.44, -0.6], [-0.47, -0.4, 0.23], [2.84, 0.7, 1.77], [0.04, 0.04, 0.0], [-0.02, 0.01, -0.01], [0.01, 0.02, 0.0], [0.0, -0.01, 0.02], [0.06, 0.07, 0.01]],
 "work": [[0.0], [0.0], [0.0], [0.0], [0.0], [1.86], [0.0], [0.0], [0.0], [0.0], [0.0], [0.0], [0.0], [0.0], [0.0], [0.0], [0.0], [0.0], [0.0], [0.0], [0.0], [0.0], [0.0]]}

Sum of the work: 1.86 eV. Energy above the relaxed shape: 2.29 eV